Geometry, computed (gas phase, Å, at the energy minimum):

OB(O)/N=C/C=C/[C@H]1CO1, C5H8BNO3

18
C5H8BNO3
B 2.72 1.10 1.77
C -3.34 -0.95 -1.71
N 1.88 0.05 1.22
C 0.90 0.37 0.46
H -4.06 -1.75 -1.73
C -1.92 -1.27 -1.52
O 3.04 2.20 1.03
H -3.71 0.02 -1.39
H -1.64 -2.31 -1.42
H 2.96 0.15 3.43
O -2.43 -0.92 -2.81
O 3.23 0.98 3.03
H 3.62 2.80 1.51
C -1.01 -0.30 -0.90
C 0.04 -0.64 -0.15
H 0.66 1.41 0.23
H -1.23 0.75 -1.09
H 0.29 -1.67 0.04

Rotational constants (GHz): 5.709, 0.379, 0.366

OB(O)/N=C/C=C\CCl, C4H7BClNO2

16
C4H7BClNO2
C 2.42 -1.11 -0.51
Cl 3.94 -0.20 -0.27
H 2.05 -0.42 -2.54
B -2.24 0.70 1.18
H -2.67 -0.20 2.84
C 1.60 -0.45 -1.56
N -1.53 0.66 -0.09
C 0.38 0.08 -1.40
O -3.03 1.76 1.50
H 0.12 -0.26 0.75
H 2.71 -2.11 -0.81
C -0.36 0.15 -0.14
H -0.13 0.52 -2.25
H -3.04 2.40 0.79
H 1.92 -1.16 0.46
O -2.13 -0.34 2.05

Rotational constants (GHz): 3.197, 0.441, 0.420

OB(O)/N=C/C=C/Cl, C3H5BClNO2

13
C3H5BClNO2
O 2.95 -0.79 1.02
C -0.31 0.13 -0.09
O 1.62 -1.81 -0.63
H -0.33 -0.39 -1.05
H 2.90 -0.12 1.71
Cl -3.83 2.07 -0.40
C -1.45 0.98 0.21
H -2.46 0.57 -1.61
C -2.45 1.09 -0.67
B 1.76 -0.89 0.36
N 0.66 -0.00 0.73
H -1.46 1.50 1.16
H 2.42 -2.33 -0.75

Rotational constants (GHz): 8.203, 0.487, 0.461

OB(O)/N=C/C=C\Cl, C3H5BClNO2

13
C3H5BClNO2
O 2.41 -0.78 0.52
C -1.62 0.73 0.26
O 2.61 -0.16 -1.74
H -0.27 -0.94 0.63
H 3.26 -1.17 0.35
H 2.17 0.35 -2.42
C -2.70 0.26 0.89
B 1.90 -0.15 -0.57
H -1.68 1.71 -0.20
C -0.34 0.04 0.14
Cl -2.77 -1.27 1.68
N 0.63 0.56 -0.50
H -3.62 0.82 0.95

Rotational constants (GHz): 4.316, 0.640, 0.579